## Calculated tautomeric equilibria (gas phase, 298.15 K, ±0.4 kcal/mol)

tautomer A	tautomer B	ΔH (A to B) (kcal/mol)	ΔG (A to B) (kcal/mol)	B at equilibrium (%)
C=C(O)OCCN=O	CC(=O)OCC=NO	-40.3	-40.6	>99
C=C(O)OCC=NO	CC(=O)OCC=NO	-26.2	-26.6	>99
CC(=O)OCCN=O	CC(=O)OCC=NO	-14.3	-14.2	>99
COC(=O)OC=C(O)O	COC(=O)OCC(=O)O	-24.9	-25.3	>99